## Reaction enthalpies from bond strengths (computed, gas phase, 298.15 K, bond dissociation enthalpies in kcal/mol, ±0.5 kcal/mol)

CSc1cccc(S)n1 + hydrogen, [H][H] → methanethiol, CS + 2-mercaptopyridine, Sc1ccccn1
Broken: S-C in CSc1cccc(S)n1 84.9, H-H in hydrogen, [H][H] 104.1
Formed: S-H in methanethiol, CS 86.1, C-H in 2-mercaptopyridine, Sc1ccccn1 107.9
ΔH = 189.0 - 194.0 = -5.0 kcal/mol